Bond lengths and angles (computed, isolated molecules, atoms numbered as in the SMILES, hydrogens last)

O=C(O)C[C@@H]1C=C[C@H](Br)C=C1

{"bond": "O1=C2", "length_angstrom": 1.203}
{"bond": "C2-O3", "length_angstrom": 1.347}
{"bond": "C2-C4", "length_angstrom": 1.504}
{"bond": "C4-C5", "length_angstrom": 1.534}
{"bond": "C5-C6", "length_angstrom": 1.497}
{"bond": "C6=C7", "length_angstrom": 1.333}
{"bond": "C7-C8", "length_angstrom": 1.484}
{"bond": "C8-Br9", "length_angstrom": 1.997}
{"bond": "C8-C10", "length_angstrom": 1.483}
{"bond": "C10=C11", "length_angstrom": 1.334}
{"bond": "C11-C5", "length_angstrom": 1.498}

{"angle": "O1-C2-O3", "value_degrees": 122.7}
{"angle": "O1-C2-C4", "value_degrees": 125.9}
{"angle": "O3-C2-C4", "value_degrees": 111.5}
{"angle": "C2-C4-C5", "value_degrees": 112.9}
{"angle": "C4-C5-C6", "value_degrees": 109.2}
{"angle": "C4-C5-C11", "value_degrees": 110.8}
{"angle": "C6-C5-C11", "value_degrees": 112.3}
{"angle": "C5-C6-C7", "value_degrees": 123.8}
{"angle": "C6-C7-C8", "value_degrees": 122.4}
{"angle": "C7-C8-Br9", "value_degrees": 108.0}
{"angle": "C7-C8-C10", "value_degrees": 114.4}
{"angle": "Br9-C8-C10", "value_degrees": 108.3}
{"angle": "C8-C10-C11", "value_degrees": 122.6}
{"angle": "C10-C11-C5", "value_degrees": 123.5}

O=C(O)C[C@@H]1C=C[C@@H](Br)C=C1

{"bond": "O1=C2", "length_angstrom": 1.203}
{"bond": "C2-O3", "length_angstrom": 1.348}
{"bond": "C2-C4", "length_angstrom": 1.504}
{"bond": "C4-C5", "length_angstrom": 1.532}
{"bond": "C5-C6", "length_angstrom": 1.498}
{"bond": "C6=C7", "length_angstrom": 1.334}
{"bond": "C7-C8", "length_angstrom": 1.484}
{"bond": "C8-Br9", "length_angstrom": 1.993}
{"bond": "C8-C10", "length_angstrom": 1.484}
{"bond": "C10=C11", "length_angstrom": 1.333}
{"bond": "C11-C5", "length_angstrom": 1.497}

{"angle": "O1-C2-O3", "value_degrees": 122.7}
{"angle": "O1-C2-C4", "value_degrees": 125.9}
{"angle": "O3-C2-C4", "value_degrees": 111.4}
{"angle": "C2-C4-C5", "value_degrees": 113.1}
{"angle": "C4-C5-C6", "value_degrees": 111.0}
{"angle": "C4-C5-C11", "value_degrees": 109.5}
{"angle": "C6-C5-C11", "value_degrees": 112.3}
{"angle": "C5-C6-C7", "value_degrees": 123.9}
{"angle": "C6-C7-C8", "value_degrees": 122.8}
{"angle": "C7-C8-Br9", "value_degrees": 108.4}
{"angle": "C7-C8-C10", "value_degrees": 114.3}
{"angle": "Br9-C8-C10", "value_degrees": 108.1}
{"angle": "C8-C10-C11", "value_degrees": 122.6}
{"angle": "C10-C11-C5", "value_degrees": 124.2}

O=C(O)C[C@@H]1C=C[C@H](Cl)C=C1

{"bond": "O1=C2", "length_angstrom": 1.203}
{"bond": "C2-O3", "length_angstrom": 1.347}
{"bond": "C2-C4", "length_angstrom": 1.504}
{"bond": "C4-C5", "length_angstrom": 1.533}
{"bond": "C5-C6", "length_angstrom": 1.498}
{"bond": "C6=C7", "length_angstrom": 1.333}
{"bond": "C7-C8", "length_angstrom": 1.488}
{"bond": "C8-Cl9", "length_angstrom": 1.824}
{"bond": "C8-C10", "length_angstrom": 1.488}
{"bond": "C10=C11", "length_angstrom": 1.332}
{"bond": "C11-C5", "length_angstrom": 1.497}

{"angle": "O1-C2-O3", "value_degrees": 122.6}
{"angle": "O1-C2-C4", "value_degrees": 125.9}
{"angle": "O3-C2-C4", "value_degrees": 111.5}
{"angle": "C2-C4-C5", "value_degrees": 112.8}
{"angle": "C4-C5-C6", "value_degrees": 110.8}
{"angle": "C4-C5-C11", "value_degrees": 109.6}
{"angle": "C6-C5-C11", "value_degrees": 112.3}
{"angle": "C5-C6-C7", "value_degrees": 123.8}
{"angle": "C6-C7-C8", "value_degrees": 123.0}
{"angle": "C7-C8-Cl9", "value_degrees": 108.9}
{"angle": "C7-C8-C10", "value_degrees": 113.9}
{"angle": "Cl9-C8-C10", "value_degrees": 108.6}
{"angle": "C8-C10-C11", "value_degrees": 122.7}
{"angle": "C10-C11-C5", "value_degrees": 124.1}

O=C(O)C[C@@H]1C=C[C@H](c2ccc(F)cc2)C=C1

{"bond": "O1=C2", "length_angstrom": 1.203}
{"bond": "C2-O3", "length_angstrom": 1.349}
{"bond": "C2-C4", "length_angstrom": 1.504}
{"bond": "C4-C5", "length_angstrom": 1.532}
{"bond": "C5-C6", "length_angstrom": 1.500}
{"bond": "C6=C7", "length_angstrom": 1.333}
{"bond": "C7-C8", "length_angstrom": 1.502}
{"bond": "C8-C9", "length_angstrom": 1.519}
{"bond": "C9:C10", "length_angstrom": 1.392}
{"bond": "C10:C11", "length_angstrom": 1.393}
{"bond": "C11:C12", "length_angstrom": 1.380}
{"bond": "C12-F13", "length_angstrom": 1.344}
{"bond": "C12:C14", "length_angstrom": 1.385}
{"bond": "C14:C15", "length_angstrom": 1.388}
{"bond": "C8-C16", "length_angstrom": 1.502}
{"bond": "C16=C17", "length_angstrom": 1.332}
{"bond": "C17-C5", "length_angstrom": 1.499}
{"bond": "C15:C9", "length_angstrom": 1.395}

{"angle": "O1-C2-O3", "value_degrees": 122.5}
{"angle": "O1-C2-C4", "value_degrees": 125.9}
{"angle": "O3-C2-C4", "value_degrees": 111.5}
{"angle": "C2-C4-C5", "value_degrees": 113.1}
{"angle": "C4-C5-C6", "value_degrees": 111.1}
{"angle": "C4-C5-C17", "value_degrees": 109.8}
{"angle": "C6-C5-C17", "value_degrees": 112.0}
{"angle": "C5-C6-C7", "value_degrees": 123.9}
{"angle": "C6-C7-C8", "value_degrees": 124.2}
{"angle": "C7-C8-C9", "value_degrees": 111.0}
{"angle": "C7-C8-C16", "value_degrees": 111.7}
{"angle": "C9-C8-C16", "value_degrees": 110.8}
{"angle": "C8-C9-C10", "value_degrees": 121.1}
{"angle": "C8-C9-C15", "value_degrees": 120.2}

O=C(O)C[C@@H]1C=C[C@@H](c2ccc(F)cc2)C=C1

{"bond": "O1=C2", "length_angstrom": 1.203}
{"bond": "C2-O3", "length_angstrom": 1.349}
{"bond": "C2-C4", "length_angstrom": 1.504}
{"bond": "C4-C5", "length_angstrom": 1.532}
{"bond": "C5-C6", "length_angstrom": 1.500}
{"bond": "C6=C7", "length_angstrom": 1.333}
{"bond": "C7-C8", "length_angstrom": 1.503}
{"bond": "C8-C9", "length_angstrom": 1.519}
{"bond": "C9:C10", "length_angstrom": 1.396}
{"bond": "C10:C11", "length_angstrom": 1.388}
{"bond": "C11:C12", "length_angstrom": 1.385}
{"bond": "C12-F13", "length_angstrom": 1.344}
{"bond": "C12:C14", "length_angstrom": 1.381}
{"bond": "C14:C15", "length_angstrom": 1.393}
{"bond": "C8-C16", "length_angstrom": 1.503}
{"bond": "C16=C17", "length_angstrom": 1.333}
{"bond": "C17-C5", "length_angstrom": 1.499}
{"bond": "C15:C9", "length_angstrom": 1.392}

{"angle": "O1-C2-O3", "value_degrees": 122.5}
{"angle": "O1-C2-C4", "value_degrees": 126.1}
{"angle": "O3-C2-C4", "value_degrees": 111.4}
{"angle": "C2-C4-C5", "value_degrees": 113.2}
{"angle": "C4-C5-C6", "value_degrees": 110.9}
{"angle": "C4-C5-C17", "value_degrees": 109.5}
{"angle": "C6-C5-C17", "value_degrees": 112.0}
{"angle": "C5-C6-C7", "value_degrees": 123.8}
{"angle": "C6-C7-C8", "value_degrees": 124.2}
{"angle": "C7-C8-C9", "value_degrees": 110.7}
{"angle": "C7-C8-C16", "value_degrees": 111.7}
{"angle": "C9-C8-C16", "value_degrees": 110.6}
{"angle": "C8-C9-C10", "value_degrees": 119.9}
{"angle": "C8-C9-C15", "value_degrees": 121.3}

O=C(O)C[C@@H]1C=C[C@H](c2ccccc2)C=C1

{"bond": "O1=C2", "length_angstrom": 1.203}
{"bond": "C2-O3", "length_angstrom": 1.349}
{"bond": "C2-C4", "length_angstrom": 1.504}
{"bond": "C4-C5", "length_angstrom": 1.532}
{"bond": "C5-C6", "length_angstrom": 1.499}
{"bond": "C6=C7", "length_angstrom": 1.332}
{"bond": "C7-C8", "length_angstrom": 1.502}
{"bond": "C8-C9", "length_angstrom": 1.519}
{"bond": "C9:C10", "length_angstrom": 1.395}
{"bond": "C10:C11", "length_angstrom": 1.388}
{"bond": "C11:C12", "length_angstrom": 1.393}
{"bond": "C12:C13", "length_angstrom": 1.389}
{"bond": "C13:C14", "length_angstrom": 1.393}
{"bond": "C8-C15", "length_angstrom": 1.502}
{"bond": "C15=C16", "length_angstrom": 1.333}
{"bond": "C16-C5", "length_angstrom": 1.500}
{"bond": "C14:C9", "length_angstrom": 1.392}

{"angle": "O1-C2-O3", "value_degrees": 122.5}
{"angle": "O1-C2-C4", "value_degrees": 126.0}
{"angle": "O3-C2-C4", "value_degrees": 111.5}
{"angle": "C2-C4-C5", "value_degrees": 113.1}
{"angle": "C4-C5-C6", "value_degrees": 109.7}
{"angle": "C4-C5-C16", "value_degrees": 111.1}
{"angle": "C6-C5-C16", "value_degrees": 112.0}
{"angle": "C5-C6-C7", "value_degrees": 124.1}
{"angle": "C6-C7-C8", "value_degrees": 124.0}
{"angle": "C7-C8-C9", "value_degrees": 110.6}
{"angle": "C7-C8-C15", "value_degrees": 111.7}
{"angle": "C9-C8-C15", "value_degrees": 111.1}
{"angle": "C8-C9-C10", "value_degrees": 120.1}
{"angle": "C8-C9-C14", "value_degrees": 121.1}